Electron affinities of radicals, calculated (isolated molecules, 298.15 K, machine-learned potential, ±2 kJ/mol)

| radical | anion | electron affinity (kJ/mol) |
| --- | --- | --- |
| CN(CCCl)C(=O)[CH]CO | CN(CCCl)C(=O)[CH-]CO | 199 |
| CN(CCCl)C(=O)CC[O] | CN(CCCl)C(=O)CC[O-] | 239 |
| CN(CCF)C(=O)[CH]C1CC1 | CN(CCF)C(=O)[CH-]C1CC1 | 144 |